Enthalpies of homolysis, calculated (gas phase, 298.15 K, ±3 kJ/mol)

COC(=O)c1ccc2cccc(N)c2c1:

bond	radicals formed	enthalpy of homolysis (kJ/mol)
C-O	methyl radical ([CH3]) + Nc1cccc2ccc(C([O])=O)cc12	366
N-H	COC(=O)c1ccc2cccc([NH])c2c1 + hydrogen atom ([H])	366
C-H	[CH2]OC(=O)c1ccc2cccc(N)c2c1 + hydrogen atom ([H])	415
C-O	methoxy radical (C[O]) + Nc1cccc2ccc([C]=O)cc12	419
C-N	COC(=O)c1ccc2ccc[c]c2c1 + amino radical ([NH2])	437
C-C	CO[C]=O + Nc1cccc2cc[c]cc12	454
C-H	COC(=O)c1[c]c2c(N)cccc2cc1 + hydrogen atom ([H])	469
C-H	COC(=O)c1ccc2c[c]cc(N)c2c1 + hydrogen atom ([H])	471
C-H	COC(=O)c1c[c]c2cccc(N)c2c1 + hydrogen atom ([H])	474
C-H	COC(=O)c1ccc2cc[c]c(N)c2c1 + hydrogen atom ([H])	475
C-H	COC(=O)c1[c]cc2cccc(N)c2c1 + hydrogen atom ([H])	476
C-H	COC(=O)c1ccc2[c]ccc(N)c2c1 + hydrogen atom ([H])	478

COC(=O)c1ccc2cccc(NC(C)=O)c2c1:

bond	radicals formed	enthalpy of homolysis (kJ/mol)
C-N	COC(=O)c1ccc2cccc([NH])c2c1 + acetyl radical (C[C]=O)	329
C-O	methyl radical ([CH3]) + CC(=O)Nc1cccc2ccc(C([O])=O)cc12	368
C-C	COC(=O)c1ccc2cccc(N[C]=O)c2c1 + methyl radical ([CH3])	369
N-H	COC(=O)c1ccc2cccc([N]C(C)=O)c2c1 + hydrogen atom ([H])	386
C-H	[CH2]C(=O)Nc1cccc2ccc(C(=O)OC)cc12 + hydrogen atom ([H])	409
C-H	[CH2]OC(=O)c1ccc2cccc(NC(C)=O)c2c1 + hydrogen atom ([H])	415
C-O	methoxy radical (C[O]) + CC(=O)Nc1cccc2ccc([C]=O)cc12	422
C-C	CO[C]=O + CC(=O)Nc1cccc2cc[c]cc12	456
C-N	COC(=O)c1ccc2ccc[c]c2c1 + CC([NH])=O	457
C-H	COC(=O)c1[c]c2c(NC(C)=O)cccc2cc1 + hydrogen atom ([H])	464
C-H	COC(=O)c1ccc2c[c]cc(NC(C)=O)c2c1 + hydrogen atom ([H])	471
C-H	COC(=O)c1ccc2cc[c]c(NC(C)=O)c2c1 + hydrogen atom ([H])	473
C-H	COC(=O)c1c[c]c2cccc(NC(C)=O)c2c1 + hydrogen atom ([H])	474
C-H	COC(=O)c1ccc2[c]ccc(NC(C)=O)c2c1 + hydrogen atom ([H])	477
C-H	COC(=O)c1[c]cc2cccc(NC(C)=O)c2c1 + hydrogen atom ([H])	477

COC(=O)c1ccc2cccc(OC(C)=O)c2c1:

bond	radicals formed	enthalpy of homolysis (kJ/mol)
C-O	COC(=O)c1ccc2cccc([O])c2c1 + acetyl radical (C[C]=O)	294
C-O	methyl radical ([CH3]) + CC(=O)Oc1cccc2ccc(C([O])=O)cc12	367
C-C	COC(=O)c1ccc2cccc(O[C]=O)c2c1 + methyl radical ([CH3])	393
C-H	[CH2]C(=O)Oc1cccc2ccc(C(=O)OC)cc12 + hydrogen atom ([H])	413
C-H	[CH2]OC(=O)c1ccc2cccc(OC(C)=O)c2c1 + hydrogen atom ([H])	415
C-O	COC(=O)c1ccc2ccc[c]c2c1 + CC([O])=O	420
C-O	methoxy radical (C[O]) + CC(=O)Oc1cccc2ccc([C]=O)cc12	420
C-C	CO[C]=O + CC(=O)Oc1cccc2cc[c]cc12	453
C-H	COC(=O)c1ccc2c[c]cc(OC(C)=O)c2c1 + hydrogen atom ([H])	473
C-H	COC(=O)c1c[c]c2cccc(OC(C)=O)c2c1 + hydrogen atom ([H])	475
C-H	COC(=O)c1ccc2[c]ccc(OC(C)=O)c2c1 + hydrogen atom ([H])	476
C-H	COC(=O)c1[c]cc2cccc(OC(C)=O)c2c1 + hydrogen atom ([H])	477
C-H	COC(=O)c1[c]c2c(OC(C)=O)cccc2cc1 + hydrogen atom ([H])	477
C-H	COC(=O)c1ccc2cc[c]c(OC(C)=O)c2c1 + hydrogen atom ([H])	481

COC(=O)c1ccc2cccc(OC)c2c1:

bond	radicals formed	enthalpy of homolysis (kJ/mol)
C-O	COC(=O)c1ccc2cccc([O])c2c1 + methyl radical ([CH3])	251
C-O	methyl radical ([CH3]) + COc1cccc2ccc(C([O])=O)cc12	365
C-H	[CH2]Oc1cccc2ccc(C(=O)OC)cc12 + hydrogen atom ([H])	410
C-H	[CH2]OC(=O)c1ccc2cccc(OC)c2c1 + hydrogen atom ([H])	414
C-O	methoxy radical (C[O]) + COc1cccc2ccc([C]=O)cc12	419
C-O	COC(=O)c1ccc2ccc[c]c2c1 + methoxy radical (C[O])	431
C-C	CO[C]=O + COc1cccc2cc[c]cc12	453
C-H	COC(=O)c1ccc2c[c]cc(OC)c2c1 + hydrogen atom ([H])	471
C-H	COC(=O)c1ccc2cc[c]c(OC)c2c1 + hydrogen atom ([H])	473
C-H	COC(=O)c1c[c]c2cccc(OC)c2c1 + hydrogen atom ([H])	474
C-H	COC(=O)c1[c]cc2cccc(OC)c2c1 + hydrogen atom ([H])	477
C-H	COC(=O)c1ccc2[c]ccc(OC)c2c1 + hydrogen atom ([H])	477
C-H	COC(=O)c1[c]c2c(OC)cccc2cc1 + hydrogen atom ([H])	480

COC(=O)c1ccc2cccc(S(C)(=O)=O)c2c1:

bond	radicals formed	enthalpy of homolysis (kJ/mol)
C-S	COC(=O)c1ccc2cccc([S](=O)=O)c2c1 + methyl radical ([CH3])	303
C-S	COC(=O)c1ccc2ccc[c]c2c1 + C[S](=O)=O	342
C-O	methyl radical ([CH3]) + CS(=O)(=O)c1cccc2ccc(C([O])=O)cc12	370
C-H	[CH2]OC(=O)c1ccc2cccc(S(C)(=O)=O)c2c1 + hydrogen atom ([H])	416
C-O	methoxy radical (C[O]) + CS(=O)(=O)c1cccc2ccc([C]=O)cc12	422
C-H	[CH2]S(=O)(=O)c1cccc2ccc(C(=O)OC)cc12 + hydrogen atom ([H])	437
C-C	CO[C]=O + CS(=O)(=O)c1cccc2cc[c]cc12	451
C-H	COC(=O)c1ccc2[c]ccc(S(C)(=O)=O)c2c1 + hydrogen atom ([H])	474
C-H	COC(=O)c1ccc2c[c]cc(S(C)(=O)=O)c2c1 + hydrogen atom ([H])	474
C-H	COC(=O)c1c[c]c2cccc(S(C)(=O)=O)c2c1 + hydrogen atom ([H])	475
C-H	COC(=O)c1[c]c2c(S(C)(=O)=O)cccc2cc1 + hydrogen atom ([H])	475
C-H	COC(=O)c1[c]cc2cccc(S(C)(=O)=O)c2c1 + hydrogen atom ([H])	480
C-H	COC(=O)c1ccc2cc[c]c(S(C)(=O)=O)c2c1 + hydrogen atom ([H])	481

COC(=O)c1ccc2cccc(S)c2c1:

bond	radicals formed	enthalpy of homolysis (kJ/mol)
S-H	COC(=O)c1ccc2cccc([S])c2c1 + hydrogen atom ([H])	331
C-O	methyl radical ([CH3]) + [O]C(=O)c1ccc2cccc(S)c2c1	368
C-S	COC(=O)c1ccc2ccc[c]c2c1 + sulfanyl radical ([SH])	368
C-H	[CH2]OC(=O)c1ccc2cccc(S)c2c1 + hydrogen atom ([H])	415
C-O	methoxy radical (C[O]) + O=[C]c1ccc2cccc(S)c2c1	420
C-C	CO[C]=O + Sc1cccc2cc[c]cc12	453
C-H	COC(=O)c1[c]c2c(S)cccc2cc1 + hydrogen atom ([H])	470
C-H	COC(=O)c1ccc2c[c]cc(S)c2c1 + hydrogen atom ([H])	472
C-H	COC(=O)c1ccc2cc[c]c(S)c2c1 + hydrogen atom ([H])	472
C-H	COC(=O)c1c[c]c2cccc(S)c2c1 + hydrogen atom ([H])	474
C-H	COC(=O)c1ccc2[c]ccc(S)c2c1 + hydrogen atom ([H])	476
C-H	COC(=O)c1[c]cc2cccc(S)c2c1 + hydrogen atom ([H])	478

COC(=O)c1ccc2cccc(SC)c2c1:

bond	radicals formed	enthalpy of homolysis (kJ/mol)
C-S	COC(=O)c1ccc2cccc([S])c2c1 + methyl radical ([CH3])	274
C-S	COC(=O)c1ccc2ccc[c]c2c1 + C[S]	361
C-O	methyl radical ([CH3]) + CSc1cccc2ccc(C([O])=O)cc12	367
C-H	[CH2]Sc1cccc2ccc(C(=O)OC)cc12 + hydrogen atom ([H])	395
C-H	[CH2]OC(=O)c1ccc2cccc(SC)c2c1 + hydrogen atom ([H])	415
C-O	methoxy radical (C[O]) + CSc1cccc2ccc([C]=O)cc12	420
C-C	CO[C]=O + CSc1cccc2cc[c]cc12	452
C-H	COC(=O)c1ccc2c[c]cc(SC)c2c1 + hydrogen atom ([H])	472
C-H	COC(=O)c1c[c]c2cccc(SC)c2c1 + hydrogen atom ([H])	474
C-H	COC(=O)c1ccc2[c]ccc(SC)c2c1 + hydrogen atom ([H])	474
C-H	COC(=O)c1ccc2cc[c]c(SC)c2c1 + hydrogen atom ([H])	474
C-H	COC(=O)c1[c]c2c(SC)cccc2cc1 + hydrogen atom ([H])	475
C-H	COC(=O)c1[c]cc2cccc(SC)c2c1 + hydrogen atom ([H])	478

COC(=O)c1ccc2cccc([N+](=O)[O-])c2c1:

bond	radicals formed	enthalpy of homolysis (kJ/mol)
C-N	COC(=O)c1ccc2ccc[c]c2c1 + O=[N+][O-]	292
C-O	methyl radical ([CH3]) + [O]C(=O)c1ccc2cccc([N+](=O)[O-])c2c1	371
C-H	[CH2]OC(=O)c1ccc2cccc([N+](=O)[O-])c2c1 + hydrogen atom ([H])	416
C-O	methoxy radical (C[O]) + O=[C]c1ccc2cccc([N+](=O)[O-])c2c1	423
C-C	CO[C]=O + O=[N+]([O-])c1cccc2cc[c]cc12	450
C-H	COC(=O)c1[c]c2c([N+](=O)[O-])cccc2cc1 + hydrogen atom ([H])	474
C-H	COC(=O)c1c[c]c2cccc([N+](=O)[O-])c2c1 + hydrogen atom ([H])	475
C-H	COC(=O)c1ccc2[c]ccc([N+](=O)[O-])c2c1 + hydrogen atom ([H])	476
C-H	COC(=O)c1ccc2c[c]cc([N+](=O)[O-])c2c1 + hydrogen atom ([H])	476
C-H	COC(=O)c1[c]cc2cccc([N+](=O)[O-])c2c1 + hydrogen atom ([H])	480
C-H	COC(=O)c1ccc2cc[c]c([N+](=O)[O-])c2c1 + hydrogen atom ([H])	483